Tautomeric equilibria (calculated, gas phase, 298.15 K, machine-learned potential, ±0.7 kcal/mol):

tautomer A: tautomer B | ΔH (A to B) (kcal/mol) | ΔG (A to B) (kcal/mol)
CC(=O)NCC(=O)OCc1ccccc1: C=C(O)NCC(=O)OCc1ccccc1 | 25.5 | 26.8
CC(=O)NCC(=O)OCc1ccccc1: CC(O)=NC=C(O)OCc1ccccc1 | 32.8 | 33.6
CC(=O)NCC(=O)OCc1ccccc1: CC(=O)NC=C(O)OCc1ccccc1 | 21.0 | 22.5
CC(=O)NCC(=O)OCc1ccccc1: C=C(O)NC=C(O)OCc1ccccc1 | 50.6 | 51.3
C#CC12CCOCC(NC(C)=O)CC1CCSCC2: C#CC12CCOCC(NC(=C)O)CC1CCSCC2 | 27.9 | 28.9
C#CC12CCOCC(NC(C)=O)CC1CCSCC2: C#CC12CCOCC(N=C(C)O)CC1CCSCC2 | 16.1 | 17.3
C#CN(C(=O)c1c[nH]c(O)c1)c1n[nH]nc1Br: C#CN(C(=O)C1=CN=C(O)C1)c1n[nH]nc1Br | 4.0 | 4.3
C#CN(C(=O)c1c[nH]c(O)c1)c1n[nH]nc1Br: C#CN(C(O)=C1C=NC(=O)C1)c1nn[nH]c1Br | 18.4 | 18.7
C#CN(C(=O)c1c[nH]c(O)c1)c1n[nH]nc1Br: C#CN(C(=O)C1=CN=C(O)C1)c1nn[nH]c1Br | 8.2 | 8.4
C#CN(C(=O)c1c[nH]c(O)c1)c1n[nH]nc1Br: C#CN(C(O)=C1C=NC(O)=C1)c1nn[nH]c1Br | 26.3 | 26.8